Distorted molecules, calculated positions (nm) and forces (kJ/mol/nm, ±9). Atoms in the order of the SMILES, hydrogens last

CC(=O)Cc1cccc(/C=C\C2CCC2)c1

Energy above the relaxed shape: 161.6 kJ/mol

atom x y z Fx Fy Fz
C1 -0.1479 0.3121 0.1859 -3532 2382 1281
C2 -0.2551 0.2054 0.2190 1609 865 348
O3 -0.3595 0.2368 0.2716 103 -665 -414
C4 -0.2080 0.0645 0.1862 826 755 -1782
C5 -0.1866 0.0542 0.0325 -2036 170 79
C6 -0.3002 0.0621 -0.0552 5189 -786 -729
C7 -0.2761 0.0492 -0.1938 -2162 428 2325
C8 -0.1508 0.0353 -0.2426 1744 356 -786
C9 -0.0370 0.0338 -0.1596 -552 -516 -762
C10 0.0999 0.0199 -0.2230 -1902 -3098 5490
C11 0.1942 -0.0630 -0.1746 -2325 553 1391
C12 0.1896 -0.1486 -0.0526 2137 -960 -683
C13 0.2812 -0.1148 0.0675 126 26 1072
C14 0.3142 -0.2646 0.0883 -2521 -523 141
C15 0.2691 -0.2852 -0.0604 2224 18 -990
C16 -0.0623 0.0377 -0.0223 385 237 -1239
H17 -0.1437 0.3289 0.0815 482 -261 -1111
H18 -0.1944 0.4135 0.2248 1105 -1886 -416
H19 -0.0549 0.2939 0.2315 1144 -324 343
H20 -0.1084 0.0425 0.2305 -877 118 186
H21 -0.2856 -0.0023 0.2099 -654 -1082 765
H22 -0.3908 0.0739 -0.0143 -3187 413 1080
H23 -0.3684 0.0547 -0.2480 141 -92 -969
H24 -0.1342 0.0342 -0.3486 -63 -165 -387
H25 0.1092 0.0702 -0.3054 906 2656 -4471
H26 0.2859 -0.0645 -0.2180 2496 -32 -1537
H27 0.0949 -0.1749 -0.0184 -1732 37 524
H28 0.2323 -0.0646 0.1521 181 22 -254
H29 0.3748 -0.0625 0.0446 -408 120 -349
H30 0.2402 -0.3159 0.1570 496 720 -696
H31 0.4086 -0.2944 0.1271 966 -71 -255
H32 0.2243 -0.3812 -0.0937 -81 730 354
H33 0.3633 -0.2704 -0.1273 -1474 -140 908
H34 0.0245 0.0340 0.0341 1247 -6 1541

Bond to hydrogen, length, relaxed length, force on H away from its neighbour:
C1–H17 0.1058 0.1089 1074
C1–H18 0.1181 0.1085 -2191
C1–H19 0.1052 0.1089 1216
C4–H20 0.1112 0.1092 -735
C4–H21 0.1051 0.1089 1343
C6–H22 0.1001 0.1082 3374
C7–H23 0.1072 0.1081 364
C8–H24 0.1073 0.1082 374
C10–H25 0.0970 0.1084 5263
C11–H26 0.1015 0.1086 2914
C12–H27 0.1041 0.1091 1739
C13–H28 0.1099 0.1089 -266
C13–H29 0.1096 0.1090 -218
C14–H30 0.1133 0.1089 -1072
C14–H31 0.1063 0.1087 785
C15–H32 0.1110 0.1088 -705
C15–H33 0.1165 0.1091 -1731
C16–H34 0.1036 0.1083 1884

O[C@H](CS)[C@H](O)OC(F)(F)F

Energy above the relaxed shape: 734.6 kJ/mol

atom x y z Fx Fy Fz
O1 0.0105 -0.1543 -0.1112 2110 14575 -1196
C2 0.0283 -0.0687 0.0157 -18949 -1401 -5424
C3 -0.0621 -0.1308 0.1277 -3423 -3532 -5304
S4 -0.0409 -0.3181 0.1408 2625 1317 828
C5 -0.0371 0.0666 -0.0280 9898 348 9045
O6 -0.1395 0.0602 -0.0889 -8271 3634 -504
O7 0.0788 0.1166 -0.0968 552 3783 -617
C8 0.1016 0.2563 -0.0806 -14591 -6660 9049
F9 0.1260 0.2849 0.0480 -347 42 187
F10 0.1783 0.2972 -0.1469 12246 6051 -10620
F11 -0.0296 0.3320 -0.1144 2460 -1669 1025
H12 -0.0011 -0.2331 -0.0975 -1801 -12734 2951
H13 0.1085 -0.0804 0.0397 16059 -919 4411
H14 -0.0636 -0.0911 0.2188 418 1813 3504
H15 -0.1849 -0.1390 0.0930 3318 788 684
H16 0.1007 -0.3107 0.1809 -2260 -310 -613
H17 -0.0439 0.1272 0.0811 -225 -1082 -2901
H18 -0.1368 0.0034 -0.1554 185 -4045 -4503

Bond to hydrogen, length, relaxed length, force on H away from its neighbour:
O1–H12 0.0808 0.0964 13175
C2–H13 0.0845 0.1094 16616
C3–H14 0.0994 0.1088 3930
C3–H15 0.1279 0.1089 -3423
S4–H16 0.1474 0.1339 -2354
C5–H17 0.1250 0.1090 -3045
O6–H18 0.0875 0.0966 6054